## Bonds broken and formed (computed, gas phase, 298.15 K, bond dissociation enthalpies in kcal/mol, ±0.6 kcal/mol)

CC#CCOC(=O)OCCC + ammonia, N -> CC#CCOC(=O)OCCN + methane, C: ΔH 6.1 kcal/mol
  broken: C-C in CC#CCOC(=O)OCCC 91.0, N-H in ammonia, N 107.2
  formed: C-N in CC#CCOC(=O)OCCN 87.4, C-H in methane, C 104.7

C[Si](C)(C)C1C=CCCC1[N+](=O)[O-] + ammonia, N -> C[Si](C)(C)N + O=[N+]([O-])C1CC=CCC1: ΔH -12.4 kcal/mol
  broken: Si-C in C[Si](C)(C)C1C=CCCC1[N+](=O)[O-] 75.5, N-H in ammonia, N 107.2
  formed: Si-N in C[Si](C)(C)N 109.6, C-H in O=[N+]([O-])C1CC=CCC1 85.5

CC(=O)c1nc(Cc2ccccc2)cs1 + hydrogen, [H][H] -> methane, C + O=Cc1nc(Cc2ccccc2)cs1: ΔH -3.7 kcal/mol
  broken: C-C in CC(=O)c1nc(Cc2ccccc2)cs1 88.6, H-H in hydrogen, [H][H] 104.1
  formed: C-H in methane, C 104.7, C-H in O=Cc1nc(Cc2ccccc2)cs1 91.7